Dissociation curves, computed (gas phase, molecules kept rigid in the shapes that they have in contact, zero with the same shapes far apart, ±0.004 eV)

**N=CC[SiH3] and c1ccsc1, Si···S**

| distance (Å) | interaction energy (eV) |
| --- | --- |
| 3.63 | -0.127 |
| 3.83 | -0.174 |
| 4.03 | -0.185 |
| 4.23 | -0.178 |
| 4.43 | -0.160 |
| 4.73 | -0.129 |
| 5.03 | -0.099 |
| 5.53 | -0.062 |
| 6.03 | -0.038 |
| 7.03 | -0.016 |
| 8.03 | -0.007 |
| 10.03 | -0.002 |

**COCSCF and OC=O, S···O**

| distance (Å) | interaction energy (eV) |
| --- | --- |
| 3.12 | -0.204 |
| 3.32 | -0.303 |
| 3.52 | -0.328 |
| 3.72 | -0.313 |
| 3.92 | -0.278 |
| 4.22 | -0.219 |
| 4.52 | -0.166 |
| 5.02 | -0.102 |
| 5.52 | -0.063 |
| 6.52 | -0.027 |
| 7.52 | -0.013 |
| 9.52 | -0.005 |

**CNCC(=O)O and CC=O, C···C**

| distance (Å) | interaction energy (eV) |
| --- | --- |
| 2.67 | -0.134 |
| 2.87 | -0.262 |
| 3.07 | -0.290 |
| 3.27 | -0.275 |
| 3.47 | -0.243 |
| 3.77 | -0.193 |
| 4.07 | -0.150 |
| 4.57 | -0.100 |
| 5.07 | -0.070 |
| 6.07 | -0.037 |
| 7.07 | -0.022 |
| 9.07 | -0.010 |

**C[C@@H]([SiH3])C=O and Clc1ccccc1, C···C**

| distance (Å) | interaction energy (eV) |
| --- | --- |
| 2.90 | -0.097 |
| 3.10 | -0.191 |
| 3.30 | -0.212 |
| 3.50 | -0.199 |
| 3.70 | -0.174 |
| 4.00 | -0.134 |
| 4.30 | -0.100 |
| 4.80 | -0.061 |
| 5.30 | -0.038 |
| 6.30 | -0.017 |
| 7.30 | -0.008 |
| 9.30 | -0.003 |

**C[C@@H]1CSCS1 and c1ccncc1, S···C**

| distance (Å) | interaction energy (eV) |
| --- | --- |
| 3.36 | -0.107 |
| 3.56 | -0.205 |
| 3.76 | -0.227 |
| 3.96 | -0.214 |
| 4.16 | -0.188 |
| 4.46 | -0.144 |
| 4.76 | -0.107 |
| 5.26 | -0.065 |
| 5.76 | -0.040 |
| 6.76 | -0.017 |
| 7.76 | -0.009 |
| 9.76 | -0.003 |

**C=C/C=C/SC and Oc1ccccc1, S···O**

| distance (Å) | interaction energy (eV) |
| --- | --- |
| 3.21 | -0.155 |
| 3.41 | -0.255 |
| 3.61 | -0.278 |
| 3.81 | -0.265 |
| 4.01 | -0.236 |
| 4.31 | -0.186 |
| 4.61 | -0.143 |
| 5.11 | -0.090 |
| 5.61 | -0.057 |
| 6.61 | -0.025 |
| 7.61 | -0.013 |
| 9.61 | -0.004 |